## Electron affinities of radicals (calculated, isolated molecules, 298.15 K, from a machine-learned potential, ±0.02 eV)

radical,anion,electron affinity (eV)
[C]#Cc1cc(C(=O)O)on1,[C-]#Cc1cc(C(=O)O)on1,3.921
C#Cc1cc(C([O])=O)on1,C#Cc1cc(C(=O)[O-])on1,4.251